**Calculated acidities (isolated molecules, 298.15 K, from a machine-learned potential, ±0.5 kcal/mol)**

CC(C)C1COC(C(N)=O)C1

| ion formed | atom | deprotonation enthalpy (kcal/mol) |
| --- | --- | --- |
| CC(C)C1COC(C([NH-])=O)C1 | N | 360.4 |
| CC(C)C1CO[C-](C(N)=O)C1 | C | 379.7 |

CC(C)C1COC(CN)C1

| ion formed | atom | deprotonation enthalpy (kcal/mol) |
| --- | --- | --- |
| CC(C)C1COC(C[NH-])C1 | N | 393.0 |

CC(C)C1COC(CO)C1

| ion formed | atom | deprotonation enthalpy (kcal/mol) |
| --- | --- | --- |
| CC(C)C1COC(C[O-])C1 | O | 374.5 |

CC(C)C1COC(OO)C1

| ion formed | atom | deprotonation enthalpy (kcal/mol) |
| --- | --- | --- |
| CC(C)C1COC(O[O-])C1 | O | 366.7 |

CC(C)C1COC(OP(=O)(O)O)C1

| ion formed | atom | deprotonation enthalpy (kcal/mol) |
| --- | --- | --- |
| CC(C)C1COC(OP(=O)([O-])O)C1 | O | 329.0 |

CC(C)C1COC(OS(C)(=O)=O)C1

| ion formed | atom | deprotonation enthalpy (kcal/mol) |
| --- | --- | --- |
| [CH2-]S(=O)(=O)OC1CC(C(C)C)CO1 | C | 363.8 |

CC(C)C1COC(P(=O)(O)O)C1

| ion formed | atom | deprotonation enthalpy (kcal/mol) |
| --- | --- | --- |
| CC(C)C1COC(P(=O)([O-])O)C1 | O | 328.4 |

CC(C)C1COC(S(C)(=O)=O)C1

| ion formed | atom | deprotonation enthalpy (kcal/mol) |
| --- | --- | --- |
| [CH2-]S(=O)(=O)C1CC(C(C)C)CO1 | C | 365.5 |
| CC(C)C1CO[C-](S(C)(=O)=O)C1 | C | 374.1 |